# Conformers (computed, isolated molecules, atoms numbered as in the SMILES, hydrogens last, ±0.4 kJ/mol)

## C/C=N\CCc1ccccc1

| conformer | shape | relative energy (kJ/mol) |
| --- | --- | --- |
| 1 | C2-N3-C4-C5 99°; N3-C4-C5-C6 -68°; C4-C5-C6-C7 -83° | 0.0 |
| 2 | C2-N3-C4-C5 179°; N3-C4-C5-C6 180°; C4-C5-C6-C7 89° | 7.0 |
| 3 | C2-N3-C4-C5 95°; N3-C4-C5-C6 177°; C4-C5-C6-C7 91° | 7.1 |
| 4 | C2-N3-C4-C5 -105°; N3-C4-C5-C6 -173°; C4-C5-C6-C7 77° | 7.5 |

## C/C=N\CN

| conformer | shape | relative energy (kJ/mol) |
| --- | --- | --- |
| 1 | C2-N3-C4-N5 -179°; N3-C4-N5-H12 -58° | 0.0 |
| 2 | C2-N3-C4-N5 179°; N3-C4-N5-H12 -57° | 0.0 |
| 3 | C2-N3-C4-N5 -77°; N3-C4-N5-H12 -170° | 9.2 |
| 4 | C2-N3-C4-N5 -166°; N3-C4-N5-H12 -169° | 9.6 |
| 5 | C2-N3-C4-N5 80°; N3-C4-N5-H12 165° | 16.7 |

## C/C=N\CNC(C)=O

| conformer | shape | relative energy (kJ/mol) |
| --- | --- | --- |
| 1 | C2-N3-C4-N5 -119°; N3-C4-N5-C6 85°; C4-N5-C6-C7 -172° | 0.0 |
| 2 | C2-N3-C4-N5 120°; N3-C4-N5-C6 -82°; C4-N5-C6-C7 168° | 0.0 |
| 3 | C2-N3-C4-N5 178°; N3-C4-N5-C6 -176°; C4-N5-C6-C7 178° | 1.8 |

## C/C=N/CO

| conformer | shape | relative energy (kJ/mol) |
| --- | --- | --- |
| 1 | C2-N3-C4-O5 124°; N3-C4-O5-H12 48° | 0.0 |
| 2 | C2-N3-C4-O5 0°; N3-C4-O5-H12 -179° | 2.4 |
| 3 | C2-N3-C4-O5 178°; N3-C4-O5-H12 0° | 6.4 |
| 4 | C2-N3-C4-O5 -178°; N3-C4-O5-H12 -179° | 19.4 |

## C/C=N\CSC

| conformer | shape | relative energy (kJ/mol) |
| --- | --- | --- |
| 1 | C2-N3-C4-S5 88°; N3-C4-S5-C6 63° | 0.0 |
| 2 | C2-N3-C4-S5 82°; N3-C4-S5-C6 63° | 0.5 |
| 3 | C2-N3-C4-S5 114°; N3-C4-S5-C6 -68° | 4.0 |
| 4 | C2-N3-C4-S5 -81°; N3-C4-S5-C6 -172° | 7.6 |

## C/C=N/C[N+](=O)[O-]

| conformer | shape | relative energy (kJ/mol) |
| --- | --- | --- |
| 1 | C2-N3-C4-N5 -111°; N3-C4-N5-O6 -137° | 0.0 |
| 2 | C2-N3-C4-N5 -179°; N3-C4-N5-O6 89° | 8.3 |